**Calculated isomers of C7H12N2O4 (isolated molecules, 298.15 K, machine-learned potential, ±0.2 kcal/mol)**

isomer	enthalpy above the lowest of these (kcal/mol)
NC(=O)C[C@H]1CCO[C@H]([N+](=O)[O-])C1	0.0
NC(=O)C[C@H]1CCO[C@@H]([N+](=O)[O-])C1	2.0